**Conformers (calculated, gas phase, atoms numbered as in the SMILES, hydrogens last, machine-learned potential, ±0.1 kcal/mol)**

CC(=O)C[C@@H]1C[C@@H]1/C=C\c1ccc(C)cc1:

conformer,shape,relative energy (kcal/mol)
1,C1-C2-C4-C5 -165°; C2-C4-C5-C6 153°; C6-C7-C8-C9 170°; C8-C9-C10-C11 35°,0.00
2,C1-C2-C4-C5 -165°; C2-C4-C5-C6 154°; C6-C7-C8-C9 171°; C8-C9-C10-C11 34°,0.02
3,C1-C2-C4-C5 177°; C2-C4-C5-C6 -94°; C6-C7-C8-C9 172°; C8-C9-C10-C11 34°,1.67
4,C1-C2-C4-C5 -177°; C2-C4-C5-C6 154°; C6-C7-C8-C9 44°; C8-C9-C10-C11 -148°,1.91

CC(=O)C[C@@H]1C[C@H]1/C=C/c1ccc(C)cc1:

conformer,shape,relative energy (kcal/mol)
1,C1-C2-C4-C5 47°; C2-C4-C5-C6 141°; C6-C7-C8-C9 -151°; C8-C9-C10-C11 167°,0.00
2,C1-C2-C4-C5 -171°; C2-C4-C5-C6 160°; C6-C7-C8-C9 103°; C8-C9-C10-C11 15°,0.58
3,C1-C2-C4-C5 -172°; C2-C4-C5-C6 160°; C6-C7-C8-C9 103°; C8-C9-C10-C11 -162°,0.62
4,C1-C2-C4-C5 55°; C2-C4-C5-C6 144°; C6-C7-C8-C9 -11°; C8-C9-C10-C11 10°,1.30
5,C1-C2-C4-C5 173°; C2-C4-C5-C6 -86°; C6-C7-C8-C9 32°; C8-C9-C10-C11 -2°,1.75

CC(=O)C[C@@H]1C[C@@H]1/C=C\c1ccccc1:

conformer,shape,relative energy (kcal/mol)
1,C1-C2-C4-C5 -166°; C2-C4-C5-C6 152°; C6-C7-C8-C9 168°; C8-C9-C10-C11 37°,0.00
2,C1-C2-C4-C5 177°; C2-C4-C5-C6 -94°; C6-C7-C8-C9 170°; C8-C9-C10-C11 35°,1.69
3,C1-C2-C4-C5 -178°; C2-C4-C5-C6 154°; C6-C7-C8-C9 44°; C8-C9-C10-C11 -147°,1.94
4,C1-C2-C4-C5 41°; C2-C4-C5-C6 150°; C6-C7-C8-C9 -158°; C8-C9-C10-C11 134°,2.08

CC(=O)C[C@@H]1C[C@H]1/C=C\c1ccccc1:

conformer,shape,relative energy (kcal/mol)
1,C1-C2-C4-C5 54°; C2-C4-C5-C6 141°; C6-C7-C8-C9 -158°; C8-C9-C10-C11 -37°,0.00
2,C1-C2-C4-C5 70°; C2-C4-C5-C6 145°; C6-C7-C8-C9 -153°; C8-C9-C10-C11 -40°,0.12
3,C1-C2-C4-C5 -51°; C2-C4-C5-C6 156°; C6-C7-C8-C9 -154°; C8-C9-C10-C11 48°,0.34
4,C1-C2-C4-C5 56°; C2-C4-C5-C6 162°; C6-C7-C8-C9 133°; C8-C9-C10-C11 38°,0.81
5,C1-C2-C4-C5 58°; C2-C4-C5-C6 -90°; C6-C7-C8-C9 -164°; C8-C9-C10-C11 144°,1.15

CC(=O)C/C=C/[C@@H]1C[C@@H]1Br:

conformer,shape,relative energy (kcal/mol)
1,C1-C2-C4-C5 -85°; C2-C4-C5-C6 111°; C5-C6-C7-C8 -150°,0.00
2,C1-C2-C4-C5 83°; C2-C4-C5-C6 -112°; C5-C6-C7-C8 -28°,0.49
3,C1-C2-C4-C5 163°; C2-C4-C5-C6 -131°; C5-C6-C7-C8 -32°,1.25
4,C1-C2-C4-C5 -88°; C2-C4-C5-C6 114°; C5-C6-C7-C8 -29°,1.39